**Enthalpies of homolysis, computed (gas phase, 298.15 K, from a machine-learned potential, ±1.9 kJ/mol)**

COC1=CCCC1SC:

bond: radicals formed | enthalpy of homolysis (kJ/mol)
C-H: COC1=[C]CCC1SC + [H] (hydrogen atom) | 480
C-O: C[O] (methoxy radical) + CSC1[C]=CCC1 | 442
C-H: [CH2]OC1=CCCC1SC + [H] (hydrogen atom) | 412
C-H: COC1=CC[CH]C1SC + [H] (hydrogen atom) | 402
C-H: [CH2]SC1CCC=C1OC + [H] (hydrogen atom) | 391
C-H: COC1=C[CH]CC1SC + [H] (hydrogen atom) | 357
C-H: COC1=CCC[C]1SC + [H] (hydrogen atom) | 349
C-S: COC1=CCCC1[S] + [CH3] (methyl radical) | 311
C-S: COC1=CCC[CH]1 + C[S] | 252
C-O: [CH3] (methyl radical) + CSC1CCC=C1[O] | 244

COC1C=CCC1:

C-H: COC1[C]=CCC1 + [H] (hydrogen atom) | 475
C-H: COC1C=[C]CC1 + [H] (hydrogen atom) | 473
C-H: COC1[CH]CC=C1 + [H] (hydrogen atom) | 410
C-H: [CH2]OC1C=CCC1 + [H] (hydrogen atom) | 400
C-H: COC1C=C[CH]C1 + [H] (hydrogen atom) | 356
C-O: [CH3] (methyl radical) + [O]C1C=CCC1 | 349
C-H: CO[C]1C=CCC1 + [H] (hydrogen atom) | 338
C-O: C[O] (methoxy radical) + [CH]1C=CCC1 | 297